## Electron affinities of radicals, computed (gas phase, 298.15 K, ±2 kJ/mol)

| radical | anion | electron affinity (kJ/mol) |
| --- | --- | --- |
| CN1CC[C](C(=O)O)CC1 | CN1CC[C-](C(=O)O)CC1 | 157 |
| [CH2]C(=O)NC1CCc2ccncc2C1OC(F)(F)F | [CH2-]C(=O)NC1CCc2ccncc2C1OC(F)(F)F | 191 |
| C=CC1CC1[S] | C=CC1CC1[S-] | 199 |
| C[C](c1ncc[nH]1)S(C)(=O)=O | C[C-](c1ncc[nH]1)S(C)(=O)=O | 202 |
| [O]CCNC(=O)C[N+](=O)[O-] | O=C(C[N+](=O)[O-])NCC[O-] | 267 |
| CC(C1=NC=C[N]1)S(C)(=O)=O | CC(c1ncc[n-]1)S(C)(=O)=O | 309 |
| [O]B(O)C1CCC(O)C1 | [O-]B(O)C1CCC(O)C1 | 311 |
| C1=N[N]C(c2ccncc2)=C1 | c1cc(-c2ccn[n-]2)ccn1 | 320 |
| CC(=O)[N]C1CCc2ccncc2C1OC(F)(F)F | CC(=O)[N-]C1CCc2ccncc2C1OC(F)(F)F | 326 |
| CN1CCC(C([O])=O)CC1 | CN1CCC(C(=O)[O-])CC1 | 334 |
| O=C(C[N+](=O)[O-])[N]CCO | O=C(C[N+](=O)[O-])[N-]CCO | 361 |